# Acidities of CC(C)c1nc(O)c[nH]1 (calculated, gas phase, 298.15 K, ±2 kJ/mol)

ion formed          atom  deprotonation enthalpy (kJ/mol)
CC(C)c1nc(O)c[n-]1  N     1457